**Conformers (computed, gas phase, atoms numbered as in the SMILES, hydrogens last, ±0.4 kJ/mol)**

**CC(=O)[C@@H]1c2[nH]ncc2[C@@H](N)C[C@@H](C(=O)O)[C@@H]1Cl**

conformer  shape                                                                                                                                                relative energy (kJ/mol)
1          C1-C2-C4-C5 -179°; C9-C10-N11-H26 -169°; C12-C13-C14-O15 142°; C13-C14-O16-H31 -176°; hydrogen bond N6-H···O3 2.04 Å                                 0.0
2          C1-C2-C4-C5 179°; C9-C10-N11-H26 -151°; C12-C13-C14-O15 -163°; C13-C14-O16-H31 7°; hydrogen bond N6-H···O3 1.98 Å; hydrogen bond O16-H···N11 1.63 Å  6.5
3          C1-C2-C4-C5 -177°; C9-C10-N11-H26 -48°; C12-C13-C14-O15 96°; C13-C14-O16-H31 177°; hydrogen bond N6-H···O3 2.08 Å                                    17.5
4          C1-C2-C4-C5 -177°; C9-C10-N11-H26 58°; C12-C13-C14-O15 97°; C13-C14-O16-H31 177°; hydrogen bond N6-H···O3 2.04 Å                                     20.6
5          C1-C2-C4-C5 171°; C9-C10-N11-H26 -67°; C12-C13-C14-O15 109°; C13-C14-O16-H31 178°; hydrogen bond N6-H···O3 2.00 Å                                    22.4

**CC(=O)[C@@H]1c2[nH]ncc2[C@@H](N)C[C@H](C(=O)O)[C@@H]1Cl**

conformer  shape                                                                                                               relative energy (kJ/mol)
1          C1-C2-C4-C5 179°; C9-C10-N11-H26 -170°; C12-C13-C14-O15 2°; C13-C14-O16-H31 -180°; hydrogen bond N6-H···O3 2.02 Å   0.0
2          C1-C2-C4-C5 177°; C9-C10-N11-H26 -50°; C12-C13-C14-O15 -167°; C13-C14-O16-H31 178°; hydrogen bond N6-H···O3 2.01 Å  0.9
3          C1-C2-C4-C5 178°; C9-C10-N11-H26 42°; C12-C13-C14-O15 -2°; C13-C14-O16-H31 180°; hydrogen bond N6-H···O3 2.00 Å     13.8
4          C1-C2-C4-C5 176°; C9-C10-N11-H26 41°; C12-C13-C14-O15 -176°; C13-C14-O16-H31 179°; hydrogen bond N6-H···O3 2.00 Å   13.8

**CC(=O)[C@@H]1c2[nH]ncc2[C@@H](N)C[C@H](C(=O)O)[C@H]1Cl**

conformer  shape                                                                                                                 relative energy (kJ/mol)
1          C1-C2-C4-C5 -126°; C9-C10-N11-H26 -174°; C12-C13-C14-O15 -80°; C13-C14-O16-H31 -177°; hydrogen bond N6-H···O3 2.20 Å  0.0
2          C1-C2-C4-C5 -126°; C9-C10-N11-H26 -175°; C12-C13-C14-O15 97°; C13-C14-O16-H31 178°; hydrogen bond N6-H···O3 2.20 Å    0.7
3          C1-C2-C4-C5 -130°; C9-C10-N11-H26 -175°; C12-C13-C14-O15 -150°; C13-C14-O16-H31 177°; hydrogen bond N6-H···O3 2.24 Å  4.4
4          C1-C2-C4-C5 85°; C9-C10-N11-H26 -169°; C12-C13-C14-O15 104°; C13-C14-O16-H31 179°                                     9.5
5          C1-C2-C4-C5 -48°; C9-C10-N11-H26 60°; C12-C13-C14-O15 -99°; C13-C14-O16-H31 -177°                                     9.6